Geometry, computed (isolated molecules, Å, at the energy minimum):

48
C17H27N3S
C -0.847 -2.029 1.902
H 0.597 2.731 -4.619
C 1.591 0.167 1.990
C 0.122 -5.081 3.420
H 0.620 0.152 2.485
C 0.393 0.753 -1.795
H -1.920 2.251 -3.768
C 0.738 0.111 -0.412
H -0.843 -1.725 -1.658
H -0.009 2.280 1.343
H 1.394 -0.730 -0.656
H -1.591 2.103 -0.096
H 1.931 -0.861 1.870
H -2.246 -1.662 -0.622
C -0.989 1.759 -3.479
H 3.588 1.561 0.942
C -2.024 0.085 -1.869
H -1.118 0.110 0.752
H 3.117 1.560 -0.749
C 0.201 2.702 -3.607
N -0.864 -4.659 4.295
C 3.005 1.026 0.190
H 0.651 -6.004 3.581
H -2.941 0.449 -1.401
H -2.446 2.788 -1.472
H 1.633 2.779 1.718
C -1.476 2.420 -1.130
C 1.008 2.317 0.951
H 2.287 0.683 2.653
C -0.548 -0.581 0.113
H 1.026 2.955 0.072
C -1.441 -1.055 -1.037
S 1.484 2.063 -2.474
H -0.768 3.245 -1.152
C -1.283 -3.525 3.806
C 0.287 -4.190 2.404
H -0.052 3.716 -3.304
H 0.496 -0.073 -2.501
H 3.440 0.032 0.073
N -0.624 -3.182 2.654
C 1.547 0.919 0.653
H 0.932 -4.153 1.547
C -1.046 1.264 -2.031
H -1.610 -1.377 2.332
H -2.055 -2.900 4.224
N -0.195 -1.792 0.850
H -0.846 0.901 -4.139
H -2.311 -0.305 -2.848

Structure: CC(C)(C)[C@H]1[C@H](/N=C/n2ccnc2)CC[C@]2(C)CCS[C@@H]12

48
C17H27N3S
C -0.706 1.634 -3.033
H -0.137 0.429 -0.970
H -2.369 0.479 3.435
C 0.850 -2.309 -0.200
H -2.411 -2.538 3.061
C 2.630 -1.677 1.434
H 0.234 -2.762 0.572
H -1.352 1.639 -2.174
C -1.738 -0.154 1.481
C 0.867 0.047 0.916
H 3.296 -0.883 1.776
H -3.586 -0.481 2.592
C -1.953 -1.631 3.451
C 2.595 -0.687 -0.804
H -1.875 -2.234 0.828
C -2.515 -0.382 2.780
H -0.990 2.733 -0.287
H 0.026 1.437 -6.097
C 0.049 1.569 -5.030
H -2.698 1.125 0.032
H 1.611 0.649 1.447
H 2.150 2.076 -4.467
H -3.209 -1.192 0.318
H 0.213 -1.991 -1.025
N 0.638 1.916 -2.946
H 2.023 -0.415 -1.692
H 1.523 -3.076 -0.590
S -0.169 -1.666 3.059
C 1.115 1.887 -4.246
H -0.281 2.470 1.281
H 3.247 -2.480 1.028
H 3.252 -1.512 -1.082
N -1.089 1.424 -4.263
C -0.269 -0.201 1.960
H 3.212 0.162 -0.514
C 1.688 -1.153 0.343
H -0.188 0.649 2.641
C 1.452 2.256 -1.839
N 1.366 1.889 -0.635
H -2.544 1.863 1.610
H 2.278 2.896 -2.132
H -2.086 -1.612 4.529
C -2.130 -1.236 0.477
C 0.302 1.015 -0.157
C -0.750 1.955 0.441
C -2.023 1.237 0.883
H 2.104 -2.075 2.297
H -1.651 -1.088 -0.488

Structure: CC(C)(C)[C@H]1[C@H](/N=C\n2ccnc2)CC[C@]2(C)CCS[C@@H]12

58
C17H35N5Si
C -2.200 0.934 -0.889
H -3.779 -0.960 1.899
C -0.117 -1.914 -1.092
H -2.334 1.376 4.364
H -3.836 3.155 0.853
H 2.852 2.087 -2.803
H -4.741 0.256 1.048
H 3.852 -1.100 1.843
C 0.376 -0.751 -0.356
C -1.385 1.482 -2.079
C -1.448 0.889 0.474
H 1.905 -3.484 -1.186
C -4.089 0.086 1.908
H -1.273 -1.224 0.968
Si -2.622 1.250 1.910
C 2.162 -0.264 -1.455
H 4.513 -2.650 1.313
H 4.562 -1.252 0.229
H 1.580 -2.091 2.333
H -2.089 1.487 -2.919
C -3.240 3.010 1.755
H 3.492 -2.757 -1.472
N 3.351 1.205 -2.857
H 3.314 -4.061 -0.302
H -1.710 3.414 -1.476
N -0.922 2.833 -1.738
H -1.405 0.031 3.708
H 4.310 1.406 -3.097
H -3.000 1.676 -0.773
H -4.692 0.241 2.805
C 2.832 -3.172 -0.710
H -2.227 -1.034 -1.528
C -1.703 1.065 3.529
C 0.762 0.382 -1.348
N -0.558 -2.816 -1.671
H 2.102 -0.099 0.679
H 0.361 1.206 -3.289
H -0.769 1.750 0.474
C 3.966 -1.765 0.985
H -0.044 -0.203 1.674
C -0.169 0.655 -2.506
C 1.912 -0.882 -0.066
H 2.172 -1.027 -2.234
H 2.279 -3.662 1.940
H 0.796 -3.140 1.143
C 2.602 -2.163 0.415
H -2.409 3.717 1.727
N 3.352 0.538 -1.590
H -0.802 1.682 3.548
H 0.870 1.290 -0.749
C 1.760 -2.799 1.522
H 3.379 1.213 -0.831
N -2.875 -0.290 -1.306
H -3.481 -0.638 -0.576
C -0.618 -0.374 0.761
H -0.495 -0.281 -2.964
H -3.870 3.270 2.608
H -0.512 3.265 -2.557

Structure: CC(C)(C)[C@H]1[C@H](NN)[C@H]2C[C@H](N)[C@@H](N)[C@@H]([Si](C)(C)C)C[C@@]21C#N